Computed bond lengths and angles (isolated molecules, atoms numbered as in the SMILES, hydrogens last)

NNc1n[nH]c(F)n1:

| bond | length (Å) |
| --- | --- |
| N1-N2 | 1.411 |
| N2-C3 | 1.372 |
| C3:N4 | 1.321 |
| N4:N5 | 1.376 |
| N5:C6 | 1.331 |
| C6-F7 | 1.308 |
| C6:N8 | 1.298 |
| N8:C3 | 1.371 |

| angle | value (degrees) |
| --- | --- |
| N1-N2-C3 | 117.6 |
| N2-C3-N4 | 123.0 |
| N2-C3-N8 | 120.8 |
| N4-C3-N8 | 116.2 |
| C3-N4-N5 | 101.1 |
| N4-N5-C6 | 108.7 |
| N5-C6-F7 | 121.1 |
| N5-C6-N8 | 113.2 |
| F7-C6-N8 | 125.7 |
| C6-N8-C3 | 100.8 |

OC1=C[C@H]1c1ccco1:

| bond | length (Å) |
| --- | --- |
| O1-C2 | 1.335 |
| C2=C3 | 1.289 |
| C3-C4 | 1.536 |
| C4-C5 | 1.475 |
| C5:C6 | 1.359 |
| C6:C7 | 1.433 |
| C7:C8 | 1.353 |
| C8:O9 | 1.362 |
| C4-C2 | 1.482 |
| O9:C5 | 1.362 |

| angle | value (degrees) |
| --- | --- |
| O1-C2-C3 | 148.5 |
| O1-C2-C4 | 144.6 |
| C3-C2-C4 | 66.9 |
| C2-C3-C4 | 62.6 |
| C3-C4-C5 | 121.3 |
| C3-C4-C2 | 50.5 |
| C5-C4-C2 | 121.5 |
| C4-C5-C6 | 132.4 |
| C4-C5-O9 | 117.5 |
| C6-C5-O9 | 110.1 |
| C5-C6-C7 | 106.4 |
| C6-C7-C8 | 106.0 |
| C7-C8-O9 | 110.6 |
| C8-O9-C5 | 106.9 |

C#C[C@H]1C[C@@]1(CCOC)SC:

| bond | length (Å) |
| --- | --- |
| C1#C2 | 1.206 |
| C2-C3 | 1.437 |
| C3-C4 | 1.512 |
| C4-C5 | 1.497 |
| C5-C6 | 1.514 |
| C6-C7 | 1.513 |
| C7-O8 | 1.412 |
| O8-C9 | 1.408 |
| C5-S10 | 1.777 |
| S10-C11 | 1.802 |
| C5-C3 | 1.527 |

| angle | value (degrees) |
| --- | --- |
| C1-C2-C3 | 178.7 |
| C2-C3-C4 | 120.2 |
| C2-C3-C5 | 121.7 |
| C4-C3-C5 | 59.0 |
| C3-C4-C5 | 61.0 |
| C4-C5-C6 | 118.0 |
| C4-C5-S10 | 115.3 |
| C4-C5-C3 | 60.0 |
| C6-C5-S10 | 117.0 |
| C6-C5-C3 | 115.9 |
| S10-C5-C3 | 118.5 |
| C5-C6-C7 | 113.9 |
| C6-C7-O8 | 108.8 |
| C7-O8-C9 | 111.3 |

OC[C@H]1CCC[C@H](O)N1:

| bond | length (Å) |
| --- | --- |
| O1-C2 | 1.422 |
| C2-C3 | 1.510 |
| C3-C4 | 1.520 |
| C4-C5 | 1.524 |
| C5-C6 | 1.525 |
| C6-C7 | 1.522 |
| C7-O8 | 1.430 |
| C7-N9 | 1.442 |
| N9-C3 | 1.458 |

| angle | value (degrees) |
| --- | --- |
| O1-C2-C3 | 107.6 |
| C2-C3-C4 | 111.4 |
| C2-C3-N9 | 108.6 |
| C4-C3-N9 | 109.4 |
| C3-C4-C5 | 110.2 |
| C4-C5-C6 | 110.2 |
| C5-C6-C7 | 111.3 |
| C6-C7-O8 | 111.4 |
| C6-C7-N9 | 109.7 |
| O8-C7-N9 | 114.2 |
| C7-N9-C3 | 114.8 |

c1ccc2c(c1)ncc1sccc12:

| bond | length (Å) |
| --- | --- |
| C1:C2 | 1.408 |
| C2:C3 | 1.375 |
| C3:C4 | 1.411 |
| C4:C5 | 1.416 |
| C5:C6 | 1.411 |
| C5:N7 | 1.376 |
| N7:C8 | 1.306 |
| C8:C9 | 1.416 |
| C9:S10 | 1.724 |
| S10:C11 | 1.719 |
| C11:C12 | 1.361 |
| C12:C13 | 1.429 |
| C6:C1 | 1.374 |
| C13:C9 | 1.391 |
| C13:C4 | 1.427 |

| angle | value (degrees) |
| --- | --- |
| C2-C1-C6 | 120.3 |
| C1-C2-C3 | 120.3 |
| C2-C3-C4 | 120.4 |
| C3-C4-C5 | 119.3 |
| C3-C4-C13 | 123.6 |
| C5-C4-C13 | 117.1 |
| C4-C5-C6 | 119.1 |
| C4-C5-N7 | 123.6 |
| C6-C5-N7 | 117.2 |
| C5-C6-C1 | 120.6 |
| C5-N7-C8 | 118.3 |
| N7-C8-C9 | 122.4 |
| C8-C9-S10 | 127.3 |
| C8-C9-C13 | 120.8 |

C#CCC/C(CC=C)=N/O:

| bond | length (Å) |
| --- | --- |
| C1#C2 | 1.205 |
| C2-C3 | 1.461 |
| C3-C4 | 1.526 |
| C4-C5 | 1.498 |
| C5-C6 | 1.505 |
| C6-C7 | 1.502 |
| C7=C8 | 1.332 |
| C5=N9 | 1.277 |
| N9-O10 | 1.410 |

| angle | value (degrees) |
| --- | --- |
| C1-C2-C3 | 178.6 |
| C2-C3-C4 | 111.3 |
| C3-C4-C5 | 114.5 |
| C4-C5-C6 | 117.7 |
| C4-C5-N9 | 117.8 |
| C6-C5-N9 | 124.4 |
| C5-C6-C7 | 110.0 |
| C6-C7-C8 | 123.9 |
| C5-N9-O10 | 111.4 |